**Calculated conformers (isolated molecules, atoms numbered as in the SMILES, hydrogens last, from a machine-learned potential, ±0.1 kcal/mol)**

**CC(=O)NC[C@H](Br)CC(=O)O**

conformer	shape	ΔE (kcal/mol)
1	C1-C2-N4-C5 180°; C2-N4-C5-C6 92°; N4-C5-C6-Br7 57°; C5-C6-C8-C9 -74°; C6-C8-C9-O10 -87°; hydrogen bond O11-H···O3 1.71 Å	0.00
2	C1-C2-N4-C5 -179°; C2-N4-C5-C6 95°; N4-C5-C6-Br7 64°; C5-C6-C8-C9 -167°; C6-C8-C9-O10 26°	1.57
3	C1-C2-N4-C5 -177°; C2-N4-C5-C6 94°; N4-C5-C6-Br7 65°; C5-C6-C8-C9 -167°; C6-C8-C9-O10 27°	1.60
4	C1-C2-N4-C5 -178°; C2-N4-C5-C6 73°; N4-C5-C6-Br7 170°; C5-C6-C8-C9 53°; C6-C8-C9-O10 -60°	2.04
5	C1-C2-N4-C5 172°; C2-N4-C5-C6 -80°; N4-C5-C6-Br7 -63°; C5-C6-C8-C9 -171°; C6-C8-C9-O10 25°	2.50

**CC#CC(=S)Cc1ccc(Cl)cc1**

conformer	shape	ΔE (kcal/mol)
1	C3-C4-C6-C7 -65°; C4-C6-C7-C8 -81°	0.00
2	C3-C4-C6-C7 67°; C4-C6-C7-C8 -97°	0.00
3	C3-C4-C6-C7 -70°; C4-C6-C7-C8 99°	0.01
4	C3-C4-C6-C7 -64°; C4-C6-C7-C8 101°	0.01
5	C3-C4-C6-C7 -66°; C4-C6-C7-C8 -79°	0.02

**CS[C@H]1C(=O)N[C@@H]1C1CC1**

conformer	shape	ΔE (kcal/mol)
1	C1-S2-C3-C4 -40°; N6-C7-C8-C9 94°	0.00
2	C1-S2-C3-C4 71°; N6-C7-C8-C9 164°	0.11
3	C1-S2-C3-C4 -40°; N6-C7-C8-C9 -34°	0.41
4	C1-S2-C3-C4 71°; N6-C7-C8-C9 -141°	1.09

**CC(=O)c1cocc1CN**

conformer	shape	ΔE (kcal/mol)
1	C1-C2-C4-C5 -3°; C7-C8-C9-N10 -114°; C8-C9-N10-H18 51°; hydrogen bond N10-H···O3 2.28 Å	0.00
2	C1-C2-C4-C5 -3°; C7-C8-C9-N10 -113°; C8-C9-N10-H18 -73°; hydrogen bond N10-H···O3 2.23 Å	0.76
3	C1-C2-C4-C5 3°; C7-C8-C9-N10 -7°; C8-C9-N10-H18 -73°	1.01
4	C1-C2-C4-C5 -171°; C7-C8-C9-N10 -111°; C8-C9-N10-H18 177°	2.62
5	C1-C2-C4-C5 14°; C7-C8-C9-N10 -105°; C8-C9-N10-H18 -167°	2.98

**Cl[C@H]1C[C@H]2CCC[C@@]2(CNc2cnc3cnc4c(c3c2)CCC4)C1**

conformer	shape	ΔE (kcal/mol)
1	C7-C8-C9-N10 -66°; C8-C9-N10-C11 175°; C9-N10-C11-C12 -168°	0.00
2	C7-C8-C9-N10 -180°; C8-C9-N10-C11 112°; C9-N10-C11-C12 165°	0.23
3	C7-C8-C9-N10 -173°; C8-C9-N10-C11 -111°; C9-N10-C11-C12 -166°	0.92
4	C7-C8-C9-N10 61°; C8-C9-N10-C11 -174°; C9-N10-C11-C12 -19°	1.14
5	C7-C8-C9-N10 66°; C8-C9-N10-C11 -99°; C9-N10-C11-C12 170°	1.60

**Cl[C@H]1C[C@@H]2CCC[C@@]2(CNc2cnc3cnc4c(c3c2)CCC4)C1**

conformer	shape	ΔE (kcal/mol)
1	C7-C8-C9-N10 73°; C8-C9-N10-C11 -177°; C9-N10-C11-C12 168°	0.00
2	C7-C8-C9-N10 72°; C8-C9-N10-C11 95°; C9-N10-C11-C12 -168°	0.64
3	C7-C8-C9-N10 68°; C8-C9-N10-C11 -96°; C9-N10-C11-C12 167°	0.90
4	C7-C8-C9-N10 75°; C8-C9-N10-C11 -174°; C9-N10-C11-C12 -18°	1.85
5	C7-C8-C9-N10 -49°; C8-C9-N10-C11 178°; C9-N10-C11-C12 -168°	2.31